**Conformers, computed (isolated molecules, atoms numbered as in the SMILES, hydrogens last, ±0.4 kJ/mol)**

C1CO[C@@H]2OCOC[C@@H]2C1

conformer  shape                    energy above the lowest (kJ/mol)
1          differs in other angles  0.0
2          differs in other angles  4.3
3          differs in other angles  9.1
4          differs in other angles  19.0
5          differs in other angles  22.5

C1CO[C@@H]2S[C@@H]2C1

conformer  shape                    energy above the lowest (kJ/mol)
1          differs in other angles  0.0
2          differs in other angles  7.1
3          differs in other angles  20.2

C1CO[C@@H]2SCC[C@H]2C1

conformer  shape                                     energy above the lowest (kJ/mol)
1          S5 on C4 equatorial; C7 on C8 equatorial  0.0
2          differs in other angles                   23.3

C1CO[C@@H]2SCCC[C@H]2C1

conformer  shape                                                                                energy above the lowest (kJ/mol)
1          S5 on C4 equatorial; C8 on C9 equatorial; O3 on C4 equatorial; C10 on C9 equatorial  0.0
2          differs in other angles                                                              15.9
3          differs in other angles                                                              29.2

C1COC[C@@H](CC[C@@H]2CC[C@@H]3CCCC[C@@H]3SCN2)C1

conformer  shape                                                                                                                 energy above the lowest (kJ/mol)
1          C4-C5-C6-C7 -61°; C5-C6-C7-C8 -166°; C6-C7-C8-C9 -62°; C6 on C5 equatorial; C10 on C11 axial; S17 on C16 equatorial   0.0
2          C4-C5-C6-C7 -65°; C5-C6-C7-C8 -180°; C6-C7-C8-C9 -170°; C6 on C5 equatorial; C10 on C11 axial; S17 on C16 equatorial  0.2
3          C4-C5-C6-C7 -173°; C5-C6-C7-C8 172°; C6-C7-C8-C9 61°; C6 on C5 equatorial; C10 on C11 axial; S17 on C16 equatorial    0.8
4          C4-C5-C6-C7 68°; C5-C6-C7-C8 -174°; C6-C7-C8-C9 -65°; C6 on C5 equatorial; C10 on C11 axial; S17 on C16 equatorial    5.4
5          C4-C5-C6-C7 -60°; C5-C6-C7-C8 -61°; C6-C7-C8-C9 85°; C6 on C5 equatorial; C10 on C11 axial; S17 on C16 equatorial     9.6

C1COC[C@@H](CC[C@@H]2CC[C@H]3CCCC[C@@H]3SCN2)C1

conformer  shape                                                  energy above the lowest (kJ/mol)
1          C4-C5-C6-C7 -178°; C5-C6-C7-C8 169°; C6-C7-C8-C9 -72°  0.0
2          C4-C5-C6-C7 178°; C5-C6-C7-C8 59°; C6-C7-C8-C9 -176°   6.0
3          C4-C5-C6-C7 -60°; C5-C6-C7-C8 -170°; C6-C7-C8-C9 -61°  6.0
4          C4-C5-C6-C7 57°; C5-C6-C7-C8 167°; C6-C7-C8-C9 -178°   10.9
5          C4-C5-C6-C7 -59°; C5-C6-C7-C8 -54°; C6-C7-C8-C9 -58°   11.9